Conformers, calculated (isolated molecules, atoms numbered as in the SMILES, hydrogens last, ±0.4 kJ/mol):

**N#CC/C=C/C=C\C=C/O**

conformer: shape | energy above the lowest (kJ/mol)
- 1: C2-C3-C4-C5 0°; C4-C5-C6-C7 180°; C6-C7-C8-C9 -180°; C8-C9-O10-H19 0° | 0.00
- 2: C2-C3-C4-C5 0°; C4-C5-C6-C7 -180°; C6-C7-C8-C9 -180°; C8-C9-O10-H19 -180° | 0.43
- 3: C2-C3-C4-C5 0°; C4-C5-C6-C7 -175°; C6-C7-C8-C9 51°; C8-C9-O10-H19 1° | 3.77
- 4: C2-C3-C4-C5 122°; C4-C5-C6-C7 180°; C6-C7-C8-C9 -180°; C8-C9-O10-H19 1° | 4.01
- 5: C2-C3-C4-C5 -122°; C4-C5-C6-C7 -179°; C6-C7-C8-C9 180°; C8-C9-O10-H19 -179° | 4.65

19
N#CC/C=C/C=C\C=C/O conformer 1, 0.00 kJ/mol
N -2.05 2.87 1.53
C -1.52 3.01 0.51
C -0.84 3.16 -0.78
C -0.09 1.92 -1.19
C -0.04 0.78 -0.49
C 0.70 -0.38 -0.95
C 0.79 -1.55 -0.28
C 0.19 -1.87 0.99
C 0.31 -3.05 1.62
O 0.99 -4.14 1.20
H -1.58 3.43 -1.53
H -0.15 4.01 -0.70
H 0.43 2.00 -2.14
H -0.56 0.73 0.45
H 1.21 -0.29 -1.90
H 1.38 -2.32 -0.77
H -0.41 -1.12 1.49
H -0.17 -3.23 2.58
H 1.41 -3.95 0.36

19
N#CC/C=C/C=C\C=C/O conformer 2, 0.43 kJ/mol
N -2.27 -1.08 -2.90
C -2.69 -0.37 -2.09
C -3.20 0.53 -1.06
C -2.17 0.85 -0.00
C -0.92 0.38 0.02
C 0.03 0.72 1.07
C 1.30 0.27 1.14
C 1.94 -0.62 0.20
C 3.21 -1.03 0.33
O 3.99 -0.63 1.37
H -3.54 1.44 -1.54
H -4.08 0.07 -0.60
H -2.52 1.51 0.78
H -0.60 -0.29 -0.77
H -0.33 1.38 1.84
H 1.91 0.60 1.97
H 1.41 -0.99 -0.66
H 3.67 -1.70 -0.39
H 4.86 -1.03 1.29

19
N#CC/C=C/C=C\C=C/O conformer 3, 3.77 kJ/mol
N -2.07 2.62 -0.87
C -2.19 1.98 0.08
C -2.32 1.15 1.28
C -1.39 -0.03 1.30
C -0.50 -0.33 0.33
C 0.36 -1.50 0.39
C 1.32 -1.79 -0.50
C 1.76 -0.93 -1.60
C 2.12 0.36 -1.47
O 2.12 1.08 -0.33
H -2.15 1.78 2.15
H -3.36 0.81 1.34
H -1.47 -0.66 2.17
H -0.43 0.31 -0.54
H 0.16 -2.20 1.19
H 1.82 -2.74 -0.41
H 1.90 -1.37 -2.58
H 2.47 0.94 -2.31
H 1.83 0.51 0.39

19
N#CC/C=C/C=C\C=C/O conformer 4, 4.01 kJ/mol
N 3.77 -0.10 3.50
C 3.47 0.02 2.39
C 3.07 0.14 0.99
C 1.87 -0.71 0.67
C 0.73 -0.20 0.17
C -0.42 -1.03 -0.14
C -1.59 -0.58 -0.65
C -1.92 0.79 -0.97
C -3.10 1.20 -1.46
O -4.18 0.44 -1.73
H 2.87 1.19 0.77
H 3.93 -0.16 0.38
H 1.96 -1.77 0.87
H 0.67 0.86 -0.01
H -0.31 -2.09 0.05
H -2.35 -1.33 -0.82
H -1.18 1.56 -0.81
H -3.29 2.24 -1.68
H -4.00 -0.48 -1.51

**N#CC/C=C/C=C\C=C\O**

- 1: C2-C3-C4-C5 0°; C4-C5-C6-C7 180°; C6-C7-C8-C9 -180°; C8-C9-O10-H19 0° | 0.00
- 2: C2-C3-C4-C5 122°; C4-C5-C6-C7 180°; C6-C7-C8-C9 -180°; C8-C9-O10-H19 0° | 5.57
- 3: C2-C3-C4-C5 0°; C4-C5-C6-C7 -180°; C6-C7-C8-C9 -180°; C8-C9-O10-H19 180° | 5.86
- 4: C2-C3-C4-C5 123°; C4-C5-C6-C7 -180°; C6-C7-C8-C9 -180°; C8-C9-O10-H19 -180° | 8.75
- 5: C2-C3-C4-C5 120°; C4-C5-C6-C7 44°; C6-C7-C8-C9 -177°; C8-C9-O10-H19 0° | 14.84

19
N#CC/C=C/C=C\C=C\O conformer 1, 0.00 kJ/mol
N 1.80 1.05 3.00
C 1.45 -0.05 2.93
C 0.99 -1.44 2.81
C 0.27 -1.71 1.52
C 0.05 -0.80 0.56
C -0.65 -1.10 -0.67
C -0.89 -0.21 -1.67
C -0.51 1.18 -1.69
C -0.80 1.97 -2.73
O -0.49 3.28 -2.86
H 0.34 -1.66 3.66
H 1.86 -2.09 2.90
H -0.08 -2.72 1.39
H 0.41 0.21 0.71
H -1.00 -2.11 -0.80
H -1.43 -0.57 -2.54
H 0.03 1.60 -0.85
H -1.34 1.60 -3.60
H -0.02 3.57 -2.08

19
N#CC/C=C/C=C\C=C\O conformer 2, 5.57 kJ/mol
N 3.18 3.76 -1.42
C 3.02 2.64 -1.15
C 2.82 1.23 -0.80
C 1.81 1.08 0.31
C 0.70 0.35 0.19
C -0.26 0.18 1.27
C -1.40 -0.53 1.20
C -1.90 -1.28 0.06
C -3.05 -1.95 0.12
O -3.61 -2.68 -0.87
H 2.49 0.70 -1.68
H 3.78 0.82 -0.50
H 2.03 1.59 1.24
H 0.50 -0.14 -0.76
H -0.03 0.69 2.19
H -2.03 -0.56 2.09
H -1.33 -1.29 -0.86
H -3.66 -1.97 1.02
H -3.05 -2.63 -1.65

19
N#CC/C=C/C=C\C=C\O conformer 3, 5.86 kJ/mol
N -1.72 -3.19 -1.06
C -2.30 -2.19 -1.13
C -3.03 -0.93 -1.21
C -2.21 0.25 -0.75
C -0.95 0.19 -0.31
C -0.21 1.36 0.12
C 1.06 1.36 0.57
C 1.92 0.21 0.71
C 3.17 0.34 1.18
O 3.99 -0.74 1.32
H -3.35 -0.78 -2.25
H -3.94 -1.02 -0.62
H -2.72 1.21 -0.80
H -0.46 -0.77 -0.27
H -0.74 2.31 0.07
H 1.49 2.31 0.86
H 1.57 -0.78 0.45
H 3.58 1.30 1.47
H 4.84 -0.45 1.66

19
N#CC/C=C/C=C\C=C\O conformer 4, 8.75 kJ/mol
N 4.98 1.01 1.10
C 3.89 0.92 1.46
C 2.49 0.81 1.91
C 1.53 1.30 0.87
C 0.54 0.54 0.38
C -0.40 1.02 -0.62
C -1.41 0.30 -1.15
C -1.76 -1.07 -0.83
C -2.79 -1.68 -1.43
O -3.12 -2.96 -1.13
H 2.29 -0.23 2.17
H 2.40 1.39 2.83
H 1.66 2.32 0.52
H 0.44 -0.48 0.73
H -0.26 2.03 -0.96
H -2.03 0.78 -1.90
H -1.19 -1.62 -0.10
H -3.39 -1.18 -2.18
H -3.88 -3.22 -1.66

**N#CC/C=C/C=C/C=C/c1ccc(C#N)cc1**

- 1: C2-C3-C4-C5 0°; C4-C5-C6-C7 180°; C6-C7-C8-C9 180°; C8-C9-C10-C11 178° | 0.00
- 2: C2-C3-C4-C5 124°; C4-C5-C6-C7 -179°; C6-C7-C8-C9 -179°; C8-C9-C10-C11 5° | 3.85
- 3: C2-C3-C4-C5 0°; C4-C5-C6-C7 28°; C6-C7-C8-C9 -180°; C8-C9-C10-C11 -180° | 13.55
- 4: C2-C3-C4-C5 0°; C4-C5-C6-C7 -180°; C6-C7-C8-C9 27°; C8-C9-C10-C11 14° | 13.99
- 5: C2-C3-C4-C5 -123°; C4-C5-C6-C7 180°; C6-C7-C8-C9 9°; C8-C9-C10-C11 -5° | 18.37

**N#CC/C=C/C=C\C=C/c1ccc(C#N)cc1**

- 1: C2-C3-C4-C5 0°; C4-C5-C6-C7 -179°; C6-C7-C8-C9 -174°; C8-C9-C10-C11 -143° | 0.00
- 2: C2-C3-C4-C5 -1°; C4-C5-C6-C7 167°; C6-C7-C8-C9 -48°; C8-C9-C10-C11 -44° | 3.52
- 3: C2-C3-C4-C5 123°; C4-C5-C6-C7 180°; C6-C7-C8-C9 173°; C8-C9-C10-C11 142° | 4.92
- 4: C2-C3-C4-C5 122°; C4-C5-C6-C7 -171°; C6-C7-C8-C9 48°; C8-C9-C10-C11 -144° | 12.77
- 5: C2-C3-C4-C5 112°; C4-C5-C6-C7 166°; C6-C7-C8-C9 -47°; C8-C9-C10-C11 -32° | 13.75